Conformers (computed, isolated molecules, atoms numbered as in the SMILES, hydrogens last, from a machine-learned potential, ±0.4 kJ/mol)

C[C@@H](C[Si](C)(C)C)[C@H](C)Oc1nnn[nH]1:

| conformer | shape | relative energy (kJ/mol) |
| --- | --- | --- |
| 1 | C1-C2-C3-Si4 -95°; C2-C3-Si4-C5 -67°; C1-C2-C8-C9 -67°; C2-C8-O10-C11 -74°; C8-O10-C11-N12 -5° | 0.0 |
| 2 | C1-C2-C3-Si4 -74°; C2-C3-Si4-C5 -165°; C1-C2-C8-C9 -70°; C2-C8-O10-C11 -77°; C8-O10-C11-N12 -3° | 2.6 |
| 3 | C1-C2-C3-Si4 -168°; C2-C3-Si4-C5 160°; C1-C2-C8-C9 -78°; C2-C8-O10-C11 -80°; C8-O10-C11-N12 1° | 3.4 |
| 4 | C1-C2-C3-Si4 -59°; C2-C3-Si4-C5 84°; C1-C2-C8-C9 -180°; C2-C8-O10-C11 -156°; C8-O10-C11-N12 3° | 3.8 |
| 5 | C1-C2-C3-Si4 -85°; C2-C3-Si4-C5 175°; C1-C2-C8-C9 -69°; C2-C8-O10-C11 -156°; C8-O10-C11-N12 2° | 4.6 |

C[C@H](C[Si](C)(C)C)c1cc(OCCOC(N)=O)on1:

| conformer | shape | relative energy (kJ/mol) |
| --- | --- | --- |
| 1 | C1-C2-C3-Si4 176°; C2-C3-Si4-C5 -46°; C1-C2-C8-C9 58°; C9-C10-O11-C12 -173°; C10-O11-C12-C13 178° | 0.0 |
| 2 | C1-C2-C3-Si4 -74°; C2-C3-Si4-C5 50°; C1-C2-C8-C9 -161°; C9-C10-O11-C12 162°; C10-O11-C12-C13 -81° | 1.6 |
| 3 | C1-C2-C3-Si4 -74°; C2-C3-Si4-C5 168°; C1-C2-C8-C9 -167°; C9-C10-O11-C12 -4°; C10-O11-C12-C13 -80° | 1.7 |
| 4 | C1-C2-C3-Si4 65°; C2-C3-Si4-C5 -84°; C1-C2-C8-C9 63°; C9-C10-O11-C12 1°; C10-O11-C12-C13 176° | 5.2 |
| 5 | C1-C2-C3-Si4 170°; C2-C3-Si4-C5 66°; C1-C2-C8-C9 -95°; C9-C10-O11-C12 -4°; C10-O11-C12-C13 -78° | 7.0 |